Bond lengths and angles, calculated (gas phase, atoms numbered as in the SMILES, hydrogens last)

CN(C[C@H]([C@H]1N[C@@H]1C(=O)Cl)S(C)(=O)=O)C(F)F

bond: length (Å)
C1-N2: 1.461
N2-C3: 1.459
C3-C4: 1.528
C4-C5: 1.512
C5-N6: 1.460
N6-C7: 1.464
C7-C8: 1.484
C8=O9: 1.189
C8-Cl10: 1.763
C4-S11: 1.800
S11-C12: 1.766
S11=O13: 1.434
S11=O14: 1.433
N2-C15: 1.404
C15-F16: 1.351
C15-F17: 1.375
C7-C5: 1.493
C1-H18: 1.085
C1-H19: 1.087
C1-H20: 1.093
C3-H21: 1.094
C3-H22: 1.090
C4-H23: 1.094
C5-H24: 1.083
N6-H25: 1.017
C7-H26: 1.078
C12-H27: 1.086
C12-H28: 1.088
C12-H29: 1.086
C15-H30: 1.088

angle: value (degrees)
C1-N2-C3: 113.3
C1-N2-C15: 113.8
C3-N2-C15: 112.3
N2-C3-C4: 111.5
C3-C4-C5: 115.9
C3-C4-S11: 110.3
C5-C4-S11: 109.2
C4-C5-N6: 117.6
C4-C5-C7: 122.0
N6-C5-C7: 59.5
C5-N6-C7: 61.4
N6-C7-C8: 116.2
N6-C7-C5: 59.2
C8-C7-C5: 114.5

CN(C[C@H]([C@@H]1N[C@H]1C(=O)Cl)S(C)(=O)=O)C(F)F

bond: length (Å)
C1-N2: 1.457
N2-C3: 1.462
C3-C4: 1.533
C4-C5: 1.509
C5-N6: 1.456
N6-C7: 1.467
C7-C8: 1.483
C8=O9: 1.190
C8-Cl10: 1.765
C4-S11: 1.798
S11-C12: 1.762
S11=O13: 1.434
S11=O14: 1.435
N2-C15: 1.400
C15-F16: 1.376
C15-F17: 1.355
C7-C5: 1.491
C1-H18: 1.094
C1-H19: 1.087
C1-H20: 1.088
C3-H21: 1.092
C3-H22: 1.089
C4-H23: 1.094
C5-H24: 1.084
N6-H25: 1.016
C7-H26: 1.077
C12-H27: 1.088
C12-H28: 1.086
C12-H29: 1.087
C15-H30: 1.087

angle: value (degrees)
C1-N2-C3: 113.3
C1-N2-C15: 113.2
C3-N2-C15: 114.2
N2-C3-C4: 109.6
C3-C4-C5: 109.7
C3-C4-S11: 110.3
C5-C4-S11: 117.8
C4-C5-N6: 119.1
C4-C5-C7: 125.4
N6-C5-C7: 59.7
C5-N6-C7: 61.3
N6-C7-C8: 116.0
N6-C7-C5: 59.0
C8-C7-C5: 114.1

CN(C[C@H]([C@@H]1N[C@@H]1C(=O)Cl)S(C)(=O)=O)C(F)F

bond: length (Å)
C1-N2: 1.464
N2-C3: 1.457
C3-C4: 1.533
C4-C5: 1.503
C5-N6: 1.460
N6-C7: 1.468
C7-C8: 1.483
C8=O9: 1.193
C8-Cl10: 1.756
C4-S11: 1.797
S11-C12: 1.765
S11=O13: 1.435
S11=O14: 1.433
N2-C15: 1.407
C15-F16: 1.375
C15-F17: 1.349
C7-C5: 1.496
C1-H18: 1.086
C1-H19: 1.093
C1-H20: 1.087
C3-H21: 1.093
C3-H22: 1.091
C4-H23: 1.090
C5-H24: 1.084
N6-H25: 1.019
C7-H26: 1.079
C12-H27: 1.086
C12-H28: 1.088
C12-H29: 1.087
C15-H30: 1.088

angle: value (degrees)
C1-N2-C3: 112.9
C1-N2-C15: 113.4
C3-N2-C15: 112.2
N2-C3-C4: 110.1
C3-C4-C5: 111.9
C3-C4-S11: 106.7
C5-C4-S11: 109.9
C4-C5-N6: 122.1
C4-C5-C7: 122.8
N6-C5-C7: 59.5
C5-N6-C7: 61.5
N6-C7-C8: 116.7
N6-C7-C5: 59.0
C8-C7-C5: 118.5

O/N=C(\Cc1ccc(C(F)(F)F)cc1)B(O)O

bond: length (Å)
O1-N2: 1.397
N2=C3: 1.284
C3-C4: 1.507
C4-C5: 1.511
C5:C6: 1.395
C6:C7: 1.388
C7:C8: 1.391
C8-C9: 1.498
C9-F10: 1.337
C9-F11: 1.343
C9-F12: 1.339
C8:C13: 1.389
C13:C14: 1.389
C3-B15: 1.575
B15-O16: 1.359
B15-O17: 1.355
C14:C5: 1.394
O1-H18: 0.960
C4-H19: 1.088
C4-H20: 1.089
C6-H21: 1.082
C7-H22: 1.080
C13-H23: 1.080
C14-H24: 1.081
O16-H25: 0.960
O17-H26: 0.962

angle: value (degrees)
O1-N2-C3: 113.2
N2-C3-C4: 124.3
N2-C3-B15: 112.7
C4-C3-B15: 122.9
C3-C4-C5: 110.6
C4-C5-C6: 120.3
C4-C5-C14: 120.6
C6-C5-C14: 119.1
C5-C6-C7: 120.6
C6-C7-C8: 119.7
C7-C8-C9: 119.4
C7-C8-C13: 120.3
C9-C8-C13: 120.3
C8-C9-F10: 112.2

CCNc1ncc(S)n1C#Cc1nnno1

bond: length (Å)
C1-C2: 1.520
C2-N3: 1.457
N3-C4: 1.354
C4:N5: 1.305
N5:C6: 1.385
C6:C7: 1.357
C7-S8: 1.733
C7:N9: 1.422
N9-C10: 1.330
C10#C11: 1.207
C11-C12: 1.406
C12:N13: 1.303
N13:N14: 1.375
N14:N15: 1.247
N15:O16: 1.425
N9:C4: 1.391
O16:C12: 1.328
C1-H17: 1.089
C1-H18: 1.090
C1-H19: 1.088
C2-H20: 1.088
C2-H21: 1.088
N3-H22: 1.007
C6-H23: 1.076
S8-H24: 1.341

angle: value (degrees)
C1-C2-N3: 113.4
C2-N3-C4: 118.9
N3-C4-N5: 127.2
N3-C4-N9: 120.9
N5-C4-N9: 111.8
C4-N5-C6: 105.5
N5-C6-C7: 112.4
C6-C7-S8: 132.5
C6-C7-N9: 104.1
S8-C7-N9: 123.1
C7-N9-C10: 128.0
C7-N9-C4: 106.2
C10-N9-C4: 125.7
N9-C10-C11: 176.5